Isomers, calculated (isolated molecules, 298.15 K)

**C12H18N2O3 (±3 kJ/mol)**

isomer                                   relative enthalpy (kJ/mol)
O=C(Nc1ccoc1)N[C@@H]1CC[C@H](CCO)C1      0
CC(C)(C)[C@@H]1CC[C@H](OC(=O)c2ncon2)C1  66

**C8H18N2O (±0.9 kJ/mol)**

isomer              relative enthalpy (kJ/mol)
CN(C)CN(C)/C=C/CCO  0
CN(C)CN(C)/C=C\CCO  16

**C16H22 (±3 kJ/mol)**

isomer                               relative enthalpy (kJ/mol)
C=C(C)[C@H]1CC[C@H](c2ccc(C)cc2)CC1  0
C=CC[C@H]1CC[C@H](c2ccc(C)cc2)CC1    9
c1ccc(C[C@@H]2CCC[C@H](C3CC3)C2)cc1  39
c1ccc(C[C@@H]2CCCC[C@H]2C2CC2)cc1    43
C=C[C@H](C[C@H](C=C)C(C)C)c1ccccc1   100

**C10H11BO2 (±1 kJ/mol)**

isomer                   relative enthalpy (kJ/mol)
C=C(/C=C/c1ccccc1)B(O)O  0
C=C(/C=C\c1ccccc1)B(O)O  7

**C14H22O3S (±1.2 kJ/mol)**

isomer                                                    relative enthalpy (kJ/mol)
C[C@@]12C[C@@H](CO)C[C@@H]3SCC[C@@H]3[C@@H]1OC[C@@H]2C=O  0
C[C@@]12C[C@@H](CO)C[C@H]3SCC[C@H]3[C@@H]1OC[C@H]2C=O     5
C[C@@]12C[C@@H](CO)C[C@H]3SCC[C@H]3[C@H]1OC[C@H]2C=O      15
C[C@@]12C[C@@H](CO)C[C@@H]3SCC[C@H]3[C@H]1OC[C@H]2C=O     22

**C7H13BrO2S (±2 kJ/mol)**

isomer                           relative enthalpy (kJ/mol)
CS(=O)(=O)[C@H]1CC[C@@H](Br)CC1  0
C=CCCC[C@@H](Br)S(C)(=O)=O       110